Conformers, computed (isolated molecules, atoms numbered as in the SMILES, hydrogens last, ±0.1 kcal/mol)

CC[C@@H]1CN(C=O)CCO1

| conformer | shape | energy above the lowest (kcal/mol) |
| --- | --- | --- |
| 1 | C1-C2-C3-C4 -178°; C4-N5-C6-O7 177° | 0.00 |
| 2 | C1-C2-C3-C4 -175°; C4-N5-C6-O7 -2° | 0.04 |
| 3 | C1-C2-C3-C4 -64°; C4-N5-C6-O7 -2° | 0.44 |
| 4 | C1-C2-C3-C4 180°; C4-N5-C6-O7 176° | 5.75 |
| 5 | C1-C2-C3-C4 -70°; C4-N5-C6-O7 176° | 6.06 |

C[C@@H](CN)OC(=O)C[C@@H]1C[C@H]2OCOC[C@@]2([Si](C)(C)CN)O1

| conformer | shape | energy above the lowest (kcal/mol) |
| --- | --- | --- |
| 1 | C1-C2-C3-N4 -178°; C2-C3-N4-H29 -67°; C1-C2-O5-C6 84°; C2-O5-C6-O7 -2°; O5-C6-C8-C9 157°; C10 on C11 axial; Si17 on C16 axial; O22 on C16 equatorial | 0.00 |
| 2 | C1-C2-C3-N4 58°; C2-C3-N4-H29 -74°; C1-C2-O5-C6 162°; C2-O5-C6-O7 -3°; O5-C6-C8-C9 -32°; hydrogen bond N21-H···O14 2.11 Å | 0.31 |
| 3 | C1-C2-C3-N4 -178°; C2-C3-N4-H29 -65°; C1-C2-O5-C6 79°; C2-O5-C6-O7 4°; O5-C6-C8-C9 58° | 0.83 |
| 4 | C1-C2-C3-N4 -72°; C2-C3-N4-H29 -75°; C1-C2-O5-C6 156°; C2-O5-C6-O7 0°; O5-C6-C8-C9 180°; C10 on C11 axial; Si17 on C16 axial; O22 on C16 equatorial; hydrogen bond N21-H···O22 2.27 Å | 0.93 |
| 5 | C1-C2-C3-N4 -179°; C2-C3-N4-H29 -67°; C1-C2-O5-C6 83°; C2-O5-C6-O7 -2°; O5-C6-C8-C9 76°; C10 on C11 axial; Si17 on C16 axial; O22 on C16 equatorial; hydrogen bond N21-H···O14 2.13 Å | 1.01 |

C[C@@H](CN)OC(=O)C[C@@H]1C[C@H]2OCOC[C@]2([Si](C)(C)CN)O1

| conformer | shape | energy above the lowest (kcal/mol) |
| --- | --- | --- |
| 1 | C1-C2-C3-N4 178°; C2-C3-N4-H29 -65°; C1-C2-O5-C6 133°; C2-O5-C6-O7 3°; O5-C6-C8-C9 114°; C10 on C11 equatorial; Si17 on C16 axial; O22 on C16 equatorial; hydrogen bond N21-H···O22 2.24 Å | 0.00 |
| 2 | C1-C2-C3-N4 57°; C2-C3-N4-H29 -178°; C1-C2-O5-C6 81°; C2-O5-C6-O7 2°; O5-C6-C8-C9 113°; C10 on C11 equatorial; Si17 on C16 axial; O22 on C16 equatorial | 0.25 |
| 3 | C1-C2-C3-N4 53°; C2-C3-N4-H29 161°; C1-C2-O5-C6 159°; C2-O5-C6-O7 -1°; O5-C6-C8-C9 -151°; C10 on C11 equatorial; Si17 on C16 axial; O22 on C16 equatorial | 0.78 |
| 4 | C1-C2-C3-N4 56°; C2-C3-N4-H29 64°; C1-C2-O5-C6 150°; C2-O5-C6-O7 -2°; O5-C6-C8-C9 156°; C10 on C11 equatorial; Si17 on C16 axial; O22 on C16 equatorial | 1.25 |

C[C@@H](CN)OC(=O)C[C@H]1C[C@@H]2OCOC[C@]2([Si](C)(C)CN)O1

| conformer | shape | energy above the lowest (kcal/mol) |
| --- | --- | --- |
| 1 | C1-C2-C3-N4 58°; C2-C3-N4-H29 65°; C1-C2-O5-C6 77°; C2-O5-C6-O7 6°; O5-C6-C8-C9 103° | 0.00 |
| 2 | C1-C2-C3-N4 -177°; C2-C3-N4-H29 -178°; C1-C2-O5-C6 88°; C2-O5-C6-O7 -8°; O5-C6-C8-C9 -59° | 1.07 |
| 3 | C1-C2-C3-N4 59°; C2-C3-N4-H29 -62°; C1-C2-O5-C6 157°; C2-O5-C6-O7 -1°; O5-C6-C8-C9 68°; C10 on C11 axial; Si17 on C16 axial; O22 on C16 equatorial | 2.05 |
| 4 | C1-C2-C3-N4 -63°; C2-C3-N4-H29 78°; C1-C2-O5-C6 80°; C2-O5-C6-O7 3°; O5-C6-C8-C9 66° | 2.34 |
| 5 | C1-C2-C3-N4 -178°; C2-C3-N4-H29 175°; C1-C2-O5-C6 83°; C2-O5-C6-O7 0°; O5-C6-C8-C9 -167°; C10 on C11 axial; Si17 on C16 axial; O22 on C16 equatorial | 2.95 |

C[C@@H]1CCCc2ncncc2N1

| conformer | shape | energy above the lowest (kcal/mol) |
| --- | --- | --- |
| 1 | differs in other angles | 0.00 |
| 2 | differs in other angles | 1.32 |
| 3 | differs in other angles | 1.53 |
| 4 | differs in other angles | 2.88 |